Conformers (calculated, gas phase, atoms numbered as in the SMILES, hydrogens last, ±0.1 kcal/mol):

C#Cc1ccc(/C(N)=C(\O)Cl)c2c1CC[C@@H](C(F)(F)F)O2

{"conformer": "1", "shape": "C5-C6-C7-N8 40°; C6-C7-N8-H25 52°; C7-C9-O10-H27 -56°; C15-C16-C17-F18 59°", "energy_above_the_lowest_kcal_per_mol": 0.00}
{"conformer": "2", "shape": "C5-C6-C7-N8 -39°; C6-C7-N8-H25 -176°; C7-C9-O10-H27 49°; C15-C16-C17-F18 67°", "energy_above_the_lowest_kcal_per_mol": 1.24}
{"conformer": "3", "shape": "C5-C6-C7-N8 47°; C6-C7-N8-H25 173°; C7-C9-O10-H27 -107°; C15-C16-C17-F18 -174°", "energy_above_the_lowest_kcal_per_mol": 1.86}
{"conformer": "4", "shape": "C5-C6-C7-N8 125°; C6-C7-N8-H25 47°; C7-C9-O10-H27 -133°; C15-C16-C17-F18 -64°", "energy_above_the_lowest_kcal_per_mol": 2.16}

N[C@@H](Br)C[C@@H]1CO1

{"conformer": "1", "shape": "H8-N1-C2-Br3 -75°; N1-C2-C4-C5 -63°; C2-C4-C5-C6 139°; hydrogen bond N1-H···O7 2.21 Å", "energy_above_the_lowest_kcal_per_mol": 0.00}
{"conformer": "2", "shape": "H8-N1-C2-Br3 62°; N1-C2-C4-C5 67°; C2-C4-C5-C6 142°", "energy_above_the_lowest_kcal_per_mol": 0.88}
{"conformer": "3", "shape": "H8-N1-C2-Br3 -64°; N1-C2-C4-C5 63°; C2-C4-C5-C6 -100°", "energy_above_the_lowest_kcal_per_mol": 2.07}
{"conformer": "4", "shape": "H8-N1-C2-Br3 -62°; N1-C2-C4-C5 -56°; C2-C4-C5-C6 -97°", "energy_above_the_lowest_kcal_per_mol": 2.20}
{"conformer": "5", "shape": "H8-N1-C2-Br3 58°; N1-C2-C4-C5 177°; C2-C4-C5-C6 167°", "energy_above_the_lowest_kcal_per_mol": 3.15}

N[C@@H](Br)C[C@H]1CO1

{"conformer": "1", "shape": "H8-N1-C2-Br3 -64°; N1-C2-C4-C5 172°; C2-C4-C5-C6 -139°", "energy_above_the_lowest_kcal_per_mol": 0.00}
{"conformer": "2", "shape": "H8-N1-C2-Br3 -66°; N1-C2-C4-C5 175°; C2-C4-C5-C6 104°", "energy_above_the_lowest_kcal_per_mol": 0.72}
{"conformer": "3", "shape": "H8-N1-C2-Br3 58°; N1-C2-C4-C5 -57°; C2-C4-C5-C6 93°", "energy_above_the_lowest_kcal_per_mol": 0.76}
{"conformer": "4", "shape": "H8-N1-C2-Br3 60°; N1-C2-C4-C5 63°; C2-C4-C5-C6 91°", "energy_above_the_lowest_kcal_per_mol": 0.84}
{"conformer": "5", "shape": "H8-N1-C2-Br3 -73°; N1-C2-C4-C5 54°; C2-C4-C5-C6 -155°", "energy_above_the_lowest_kcal_per_mol": 0.91}